**Electron affinities of radicals (calculated, gas phase, 298.15 K, from a machine-learned potential, ±0.7 kcal/mol)**

| radical | anion | electron affinity (kcal/mol) |
| --- | --- | --- |
| CO[CH]C(=O)CBr | CO[CH-]C(=O)CBr | 43.4 |
| COCC(=O)[CH]Br | COCC(=O)[CH-]Br | 50.2 |
| CCC1CC([N]C(=O)Nc2nc[nH]n2)([Si](C)(C)C)C1 | CCC1CC([N-]C(=O)Nc2nc[nH]n2)([Si](C)(C)C)C1 | 58.0 |
| CCC1CC(NC(=O)NC2=N[N]C=N2)([Si](C)(C)C)C1 | CCC1CC(NC(=O)Nc2nc[n-]n2)([Si](C)(C)C)C1 | 79.5 |
| NNC1CC([N]S(=O)(=O)c2ccccc2)(N(O)C(N)=O)C(F)N1 | NNC1CC([N-]S(=O)(=O)c2ccccc2)(N(O)C(N)=O)C(F)N1 | 89.5 |
| NNC1CC(NS(=O)(=O)c2ccccc2)(N([O])C(N)=O)C(F)N1 | NNC1CC(NS(=O)(=O)c2ccccc2)(N([O-])C(N)=O)C(F)N1 | 57.0 |
| [NH]C(=O)N(O)C1(NS(=O)(=O)c2ccccc2)CC(NN)NC1F | [NH-]C(=O)N(O)C1(NS(=O)(=O)c2ccccc2)CC(NN)NC1F | 92.1 |
| Cc1ccc(C2CCC=CC2C[NH])cc1 | Cc1ccc(C2CCC=CC2C[NH-])cc1 | 23.7 |
| O=C([CH]Cc1ccccc1)C(=O)Cc1cccs1 | O=C([CH-]Cc1ccccc1)C(=O)Cc1cccs1 | 60.4 |
| O=C([CH]c1cccs1)C(=O)CCc1ccccc1 | O=C([CH-]c1cccs1)C(=O)CCc1ccccc1 | 56.6 |
| CS[CH]C(=O)c1cccc(C)c1 | CS[CH-]C(=O)c1cccc(C)c1 | 45.8 |